# Computed electron affinities of radicals (isolated molecules, 298.15 K, machine-learned potential, ±0.03 eV)

radical: anion | electron affinity (eV)
[CH2]C(=O)C1C(=O)NC(=O)C1c1ccccc1: [CH2-]C(=O)C1C(=O)NC(=O)C1c1ccccc1 | 2.550
CC(=O)[C]1C(=O)NC(=O)C1c1ccccc1: CC(=O)[C-]1C(=O)NC(=O)C1c1ccccc1 | 3.218
CC(=O)C1C(=O)[N]C(=O)C1c1ccccc1: CC(=O)C1C(=O)[N-]C(=O)C1c1ccccc1 | 4.460
CC(=O)C1[C](c2ccccc2)C(=O)NC1=O: CC(=O)C1C(=O)NC(=O)[C-]1c1ccccc1 | 2.636